## Calculated electron affinities of radicals (isolated molecules, 298.15 K, ±3 kJ/mol)

| radical | anion | electron affinity (kJ/mol) |
| --- | --- | --- |
| [CH2]C(=O)Nc1ccc2cc(C(C)=O)oc2c1 | [CH2-]C(=O)Nc1ccc2cc(C(C)=O)oc2c1 | 215 |
| CC(=O)[N]c1ccc2cc(C(C)=O)oc2c1 | CC(=O)[N-]c1ccc2cc(C(C)=O)oc2c1 | 288 |
| [CH2]C(=O)c1cc2ccc(NC(C)=O)cc2o1 | [CH2-]C(=O)c1cc2ccc(NC(C)=O)cc2o1 | 220 |
| [CH2]C(=O)Nc1ccc2cc(C)oc2c1 | [CH2-]C(=O)Nc1ccc2cc(C)oc2c1 | 184 |
| CC(=O)[N]c1ccc2cc(C)oc2c1 | CC(=O)[N-]c1ccc2cc(C)oc2c1 | 248 |
| [CH2]C(=O)Nc1ccc2cc(C3CC3)oc2c1 | [CH2-]C(=O)Nc1ccc2cc(C3CC3)oc2c1 | 188 |
| CC(=O)[N]c1ccc2cc(C3CC3)oc2c1 | CC(=O)[N-]c1ccc2cc(C3CC3)oc2c1 | 245 |
| [CH2]C(=O)Nc1ccc2cc(CO)oc2c1 | [CH2-]C(=O)Nc1ccc2cc(CO)oc2c1 | 197 |
| CC(=O)[N]c1ccc2cc(CO)oc2c1 | CC(=O)[N-]c1ccc2cc(CO)oc2c1 | 265 |
| CC(=O)Nc1ccc2cc(C[O])oc2c1 | CC(=O)Nc1ccc2cc(C[O-])oc2c1 | 240 |
| [CH2]C(=O)Nc1ccc2cc(N)oc2c1 | [CH2-]C(=O)Nc1ccc2cc(N)oc2c1 | 177 |
| CC(=O)[N]c1ccc2cc(N)oc2c1 | CC(=O)[N-]c1ccc2cc(N)oc2c1 | 233 |
| CC(=O)Nc1ccc2cc([NH])oc2c1 | CC(=O)Nc1ccc2cc([NH-])oc2c1 | 198 |
| [CH2]C(=O)Nc1ccc2cc(NC(C)=O)oc2c1 | [CH2-]C(=O)Nc1ccc2cc(NC(C)=O)oc2c1 | 191 |
| CC(=O)[N]c1ccc2cc(NC(C)=O)oc2c1 | CC(=O)[N-]c1ccc2cc(NC(C)=O)oc2c1 | 252 |
| CC(=O)[N]c1cc2ccc(NC(C)=O)cc2o1 | CC(=O)[N-]c1cc2ccc(NC(C)=O)cc2o1 | 273 |
| [CH2]C(=O)Nc1cc2ccc(NC(C)=O)cc2o1 | [CH2-]C(=O)Nc1cc2ccc(NC(C)=O)cc2o1 | 209 |
| [CH2]C(=O)Nc1ccc2cc(S)oc2c1 | [CH2-]C(=O)Nc1ccc2cc(S)oc2c1 | 199 |
| CC(=O)[N]c1ccc2cc(S)oc2c1 | CC(=O)[N-]c1ccc2cc(S)oc2c1 | 267 |
| CC(=O)Nc1ccc2cc([S])oc2c1 | CC(=O)Nc1ccc2cc([S-])oc2c1 | 245 |
| [CH2]C(=O)Nc1ccc2cc([N+](=O)[O-])oc2c1 | [CH2-]C(=O)Nc1ccc2cc([N+](=O)[O-])oc2c1 | 236 |
| CC(=O)[N]c1ccc2cc([N+](=O)[O-])oc2c1 | CC(=O)[N-]c1ccc2cc([N+](=O)[O-])oc2c1 | 314 |